## Computed bond dissociation enthalpies of CC(C)(C)c1ccc(CN)[nH]1 (gas phase, 298.15 K, machine-learned potential, ±0.02 eV)

{"bond": "C-N", "radicals_formed": "[CH2]c1ccc(C(C)(C)C)[nH]1 + [NH2]", "bond_dissociation_enthalpy_ev": 3.109}
{"bond": "C-C", "radicals_formed": "[CH3] + C[C](C)c1ccc(CN)[nH]1", "bond_dissociation_enthalpy_ev": 3.212}
{"bond": "C-H", "radicals_formed": "CC(C)(C)c1ccc([CH]N)[nH]1 + [H]", "bond_dissociation_enthalpy_ev": 3.594}
{"bond": "N-H", "radicals_formed": "CC(C)(C)C1=CC=C(CN)[N]1 + [H]", "bond_dissociation_enthalpy_ev": 3.922}
{"bond": "N-H", "radicals_formed": "CC(C)(C)c1ccc(C[NH])[nH]1 + [H]", "bond_dissociation_enthalpy_ev": 4.350}
{"bond": "C-H", "radicals_formed": "[CH2]C(C)(C)c1ccc(CN)[nH]1 + [H]", "bond_dissociation_enthalpy_ev": 4.437}
{"bond": "C-C", "radicals_formed": "CC(C)(C)c1cc[c][nH]1 + [CH2]N", "bond_dissociation_enthalpy_ev": 4.531}
{"bond": "C-C", "radicals_formed": "C[C](C)C + NCc1cc[c][nH]1", "bond_dissociation_enthalpy_ev": 4.648}
{"bond": "C-H", "radicals_formed": "CC(C)(C)c1[c]cc(CN)[nH]1 + [H]", "bond_dissociation_enthalpy_ev": 5.148}
{"bond": "C-H", "radicals_formed": "CC(C)(C)c1c[c]c(CN)[nH]1 + [H]", "bond_dissociation_enthalpy_ev": 5.163}